Geometry (computed, isolated molecules, Å, at the energy minimum)

C=CC1=C[C@@H]1N, C5H7N

13
C=CC1=C[C@@H]1N
C -0.3515 -0.6524 -2.1151
C -0.3054 0.5346 -1.4985
C -0.2696 0.6399 -0.0642
C -0.1653 1.3489 1.0311
C -0.2555 -0.1409 1.1972
N 0.8816 -0.9809 1.5116
H -0.3564 -1.5684 -1.5408
H -0.3776 -0.7245 -3.1920
H -0.2888 1.4544 -2.0691
H -0.0442 2.3103 1.4969
H -1.1785 -0.5851 1.5583
H 0.9793 -1.0865 2.5131
H 1.7320 -0.5495 1.1715

Rotational constants (GHz): 6.728, 2.690, 2.066

C=CC1=C[C@@H]1SC, C6H8S

15
C=CC1=C[C@@H]1SC
C 2.4977 1.4904 0.1787
C 2.0702 0.8011 -0.8863
C 0.9255 -0.0609 -0.8068
C 0.0306 -0.8539 -1.3194
C -0.1080 -0.5638 0.1461
S -1.3601 0.5616 0.7649
C -2.7196 -0.6116 0.9217
H 1.9852 1.4068 1.1274
H 3.3514 2.1479 0.1165
H 2.5705 0.8840 -1.8421
H -0.3985 -1.3641 -2.1604
H 0.1660 -1.3248 0.8736
H -3.0023 -1.0075 -0.0513
H -3.5641 -0.0777 1.3505
H -2.4444 -1.4274 1.5871

Rotational constants (GHz): 4.909, 1.272, 1.064

C=CC1=C[C@@H]1[SiH3], C5H8Si

14
C=CC1=C[C@@H]1[SiH3]
C 0.8694 -1.8141 1.2195
C 1.4942 -0.6768 0.8875
C 0.9640 0.2088 -0.1052
C 0.9846 1.2843 -0.8272
C -0.2126 0.3691 -1.0558
Si -1.9007 0.8137 -0.4136
H -0.0579 -2.0907 0.7368
H 1.2713 -2.4772 1.9705
H 2.4224 -0.3925 1.3664
H 1.4511 2.2016 -1.1300
H -0.1860 -0.2440 -1.9581
H -2.6675 1.5946 -1.4083
H -2.6903 -0.3973 -0.0965
H -1.7418 1.6205 0.8139

Rotational constants (GHz): 4.834, 1.889, 1.468

C=CC1=C[C@@H]1[Si](C)(C)C, C8H14Si

23
C=CC1=C[C@@H]1[Si](C)(C)C
C 2.1676 -1.7732 1.5629
C 0.8900 -2.0250 1.8784
C -0.1428 -1.0508 1.6886
C -1.3735 -0.6494 1.7566
C -0.3905 0.3583 1.1649
Si -0.3679 0.7255 -0.6646
C 1.3243 1.3519 -1.1619
C -0.7605 -0.8508 -1.5856
C -1.6416 2.0358 -1.0651
H 2.4524 -0.8125 1.1562
H 2.9388 -2.5144 1.7087
H 0.6018 -2.9845 2.2893
H -2.3995 -0.8224 2.0208
H -0.0857 1.1694 1.8319
H 1.3496 1.6274 -2.2175
H 1.6021 2.2346 -0.5831
H 2.0886 0.5907 -0.9983
H -1.7427 -1.2375 -1.3102
H -0.7573 -0.6809 -2.6635
H -0.0253 -1.6263 -1.3644
H -1.4416 2.9584 -0.5178
H -2.6446 1.7011 -0.7966
H -1.6419 2.2746 -2.1298

Rotational constants (GHz): 2.039, 0.923, 0.800